Reaction enthalpies from bond strengths (calculated, gas phase, 298.15 K, bond dissociation enthalpies in kcal/mol, ±0.5 kcal/mol):

CSc1ccc(N)s1 + chloromethane, CCl -> methane, C + CSc1cc(Cl)c(N)s1: ΔH -5.1 kcal/mol
  broken: H-C in CSc1ccc(N)s1 115.8, C-Cl in chloromethane, CCl 83.6
  formed: H-C in methane, C 104.7, C-Cl in CSc1cc(Cl)c(N)s1 99.8

Cc1ccc(C(=O)O)s1 + methane, C -> methanol, CO + Cc1ccc(C=O)s1: ΔH 30.6 kcal/mol
  broken: O-C in Cc1ccc(C(=O)O)s1 107.8, C-H in methane, C 104.7
  formed: O-C in methanol, CO 91.8, C-H in Cc1ccc(C=O)s1 90.1